## Enthalpies of isomers (computed, isolated molecules, 298.15 K, ±1.6 kJ/mol)

### C15H18O2

isomer: enthalpy above the lowest of these (kJ/mol)
C=CCC(=C)CO/C=C\c1ccc(OC)cc1: 0.0
C=CCC(=C)CO/C=C/c1ccc(OC)cc1: 2.2

### C11H14

C/C=C(/C)c1ccc(C)cc1: 0.0
CC/C(C)=C/c1ccccc1: 7.9
CC(C)=CCc1ccccc1: 12.2
C=C/C=C/C=C/C=C/C(=C)C: 177.2
C=C/C=C/C=C/C=C/C1CC1: 235.1
CC#C/C=C/C=C/C=C/CC: 243.3
C#CC/C=C/C=C/C=C/CC: 273.4
CC#C/C=C\C=C\C1CCC1: 285.9